# Geometry (calculated, gas phase, Å, at the energy minimum)

24
C11H11ClO
C 2.9326 -2.4075 1.3230
H -0.6641 -1.2779 -2.2130
C 1.2633 -0.7387 0.3694
C 0.3363 -0.3886 -0.5377
C -2.2814 2.3392 -0.7832
H 3.4176 -3.3619 1.1613
H -0.9657 1.3749 -2.1498
C 0.3233 -0.8964 -1.9530
C -1.2988 1.4174 -1.1231
C -2.7205 2.4094 0.5300
C -1.2118 0.6542 1.1455
H 0.5545 -0.0930 -2.6534
H 1.0473 -1.6881 -2.1140
H 2.4939 -2.2543 2.3016
Cl -3.9563 3.5425 0.9596
C -0.7325 0.5691 -0.1668
C 2.3784 -1.6786 0.1770
H -2.7049 2.9960 -1.5285
H -2.5603 1.6195 2.5149
H 1.2416 -0.2803 1.3515
C -2.1933 1.5677 1.5006
H 2.5115 -2.1235 -0.7993
O 3.6194 -1.2803 0.7893
H -0.8301 -0.0208 1.8982
SMILES: C/C(=C\[C@@H]1CO1)c1ccc(Cl)cc1